# Conformers of N[C@@H]1CC[C@@](Cl)(COc2ccnc3nnncc23)CN1, calculated (gas phase, atoms numbered as in the SMILES, hydrogens last, machine-learned potential, ±0.1 kcal/mol)

conformer,shape,ΔE (kcal/mol)
1,H21-N1-C2-C3 -175°; C4-C5-C7-O8 178°; C5-C7-O8-C9 179°; C7-O8-C9-C10 2°; N1 on C2 equatorial; Cl6 on C5 axial; C7 on C5 equatorial,0.00
2,H21-N1-C2-C3 -175°; C4-C5-C7-O8 -56°; C5-C7-O8-C9 -178°; C7-O8-C9-C10 -3°; N1 on C2 equatorial; Cl6 on C5 axial; C7 on C5 equatorial,0.01
3,H21-N1-C2-C3 57°; C4-C5-C7-O8 63°; C5-C7-O8-C9 -104°; C7-O8-C9-C10 5°; N1 on C2 equatorial; Cl6 on C5 axial; C7 on C5 equatorial,1.03
4,H21-N1-C2-C3 -77°; C4-C5-C7-O8 -53°; C5-C7-O8-C9 -179°; C7-O8-C9-C10 -3°; N1 on C2 axial; Cl6 on C5 equatorial; C7 on C5 axial,1.21
5,H21-N1-C2-C3 -176°; C4-C5-C7-O8 176°; C5-C7-O8-C9 108°; C7-O8-C9-C10 -9°; N1 on C2 equatorial; Cl6 on C5 axial; C7 on C5 equatorial,1.28